Calculated conformers of Fc1cccc(/C=C/c2ccco2)c1 (gas phase, atoms numbered as in the SMILES, hydrogens last, ±0.4 kJ/mol)

| conformer | shape | relative energy (kJ/mol) |
| --- | --- | --- |
| 1 | C5-C6-C7-C8 0°; C7-C8-C9-C10 180° | 0.0 |
| 2 | C5-C6-C7-C8 0°; C7-C8-C9-C10 0° | 5.5 |